Bond strengths (computed, gas phase, 298.15 K, machine-learned potential, ±0.5 kcal/mol):

O=CC1CCC1C(F)F

bond: radicals formed | bond dissociation enthalpy (kcal/mol)
C-C: [CH]=O (formyl radical) + FC(F)C1[CH]CC1 | 84.6
C-C: O=CC1[CH]CC1 + F[CH]F | 96.6
C-F: O=CC1CCC1[CH]F + [F] (fluorine atom) | 120.1
C-H: O=[C]C1CCC1C(F)F + [H] (hydrogen atom) | 89.4
C-H: O=C[C]1CCC1C(F)F + [H] (hydrogen atom) | 90.5
C-H: O=CC1[CH]CC1C(F)F + [H] (hydrogen atom) | 101.8
C-H: O=CC1C[CH]C1C(F)F + [H] (hydrogen atom) | 101.2
C-H: O=CC1CC[C]1C(F)F + [H] (hydrogen atom) | 101.2
C-H: O=CC1CCC1[C](F)F + [H] (hydrogen atom) | 101.1

O=CC1CCC1c1ccc(C(F)(F)F)cc1

C-C: [CH]=O (formyl radical) + FC(F)(F)c1ccc(C2[CH]CC2)cc1 | 84.2
C-C: O=CC1[CH]CC1 + FC(F)(F)c1cc[c]cc1 | 104.2
C-C: O=CC1CCC1c1cc[c]cc1 + F[C](F)F | 110.8
C-F: O=CC1CCC1c1ccc([C](F)F)cc1 + [F] (fluorine atom) | 119.0
C-H: O=[C]C1CCC1c1ccc(C(F)(F)F)cc1 + [H] (hydrogen atom) | 88.5
C-H: O=C[C]1CCC1c1ccc(C(F)(F)F)cc1 + [H] (hydrogen atom) | 90.3
C-H: O=CC1[CH]CC1c1ccc(C(F)(F)F)cc1 + [H] (hydrogen atom) | 101.5
C-H: O=CC1C[CH]C1c1ccc(C(F)(F)F)cc1 + [H] (hydrogen atom) | 100.7
C-H: O=CC1CC[C]1c1ccc(C(F)(F)F)cc1 + [H] (hydrogen atom) | 86.2
C-H: O=CC1CCC1c1[c]cc(C(F)(F)F)cc1 + [H] (hydrogen atom) | 112.1
C-H: O=CC1CCC1c1c[c]c(C(F)(F)F)cc1 + [H] (hydrogen atom) | 114.1

O=[N+]([O-])C1CCC1 (nitrocyclobutane)

C-H: O=[N+]([O-])[C]1CCC1 + [H] (hydrogen atom) | 95.9
C-H: O=[N+]([O-])C1[CH]CC1 + [H] (hydrogen atom) | 101.2
C-H: O=[N+]([O-])C1C[CH]C1 + [H] (hydrogen atom) | 100.9
C-N: O=[N+][O-] + [CH]1CCC1 | 64.2